# Computed geometry and vibrations (gas phase, Å, at the energy minimum)

## N#CC/C=C(\N)C1CC1, C7H10N2

19
N#CC/C=C(\N)C1CC1
H 1.879 1.191 -0.463
H 0.093 -1.020 3.184
H -0.042 1.709 1.721
C 0.838 -0.270 1.242
H 0.981 0.903 -1.830
H -1.951 -1.340 -2.292
N -1.352 1.673 -3.011
C 0.533 0.899 2.146
C -1.244 0.584 -2.634
C -0.175 -0.414 2.332
H -0.264 -1.236 -2.755
H -1.258 -1.392 -0.003
H 1.794 -0.750 1.407
H 1.276 1.190 2.872
C -1.034 -0.778 -2.129
C -0.646 -0.810 -0.673
N 1.347 0.509 -0.978
H -1.216 -0.454 2.050
C 0.442 -0.194 -0.187

Frequencies (harmonic, cm-1): 47, 67, 89, 173, 203, 276, 300, 355, 374, 450, 478, 613, 652, 696, 734, 771, 807, 842, 891, 926, 952, 980, 1038, 1056, 1088, 1125, 1137, 1151, 1206, 1228, 1240, 1290, 1335, 1359, 1445, 1472, 1473, 1518, 1675, 1723, 2288, 3034, 3114, 3145, 3152, 3158, 3226, 3235, 3250, 3554, 3654
Zero-point energy: 100.1 kcal/mol
Entropy at 298.15 K (vibrations below 60 cm^-1 counted as 60): 402.6 J/(mol K)
Rotational constants (GHz): 3.316, 0.906, 0.859

## N#CC/C=C(/OC(F)(F)F)C1CC1, C8H8F3NO

21
N#CC/C=C(/OC(F)(F)F)C1CC1
H -2.204 0.474 0.535
H 3.102 0.681 -0.523
H 1.463 -0.210 1.113
C -0.268 0.023 -0.145
H 1.373 -1.656 -1.604
C 1.922 -1.182 -0.807
H 2.661 -1.797 -0.317
C 1.166 -0.219 0.076
F -1.640 0.123 -3.328
C -1.705 0.330 -2.026
C 2.182 0.285 -0.922
C -0.773 0.617 2.219
O -0.582 -0.183 -1.486
H 1.797 0.788 -1.795
F -1.826 1.637 -1.812
H -1.495 1.286 2.684
F -2.813 -0.255 -1.570
C -0.723 -0.617 3.011
C -1.161 0.368 0.783
N -0.673 -1.596 3.623
H 0.198 1.105 2.292

Frequencies (harmonic, cm-1): 9, 14, 60, 65, 116, 137, 187, 245, 272, 289, 351, 358, 441, 470, 505, 588, 608, 617, 636, 712, 769, 799, 832, 838, 885, 918, 922, 941, 980, 1062, 1091, 1100, 1110, 1126, 1209, 1210, 1220, 1240, 1254, 1291, 1297, 1336, 1359, 1454, 1472, 1485, 1512, 1728, 2296, 3075, 3119, 3157, 3164, 3208, 3234, 3248, 3263
Zero-point energy: 95.6 kcal/mol
Entropy at 298.15 K (vibrations below 60 cm^-1 counted as 60): 471.1 J/(mol K)
Rotational constants (GHz): 1.057, 0.541, 0.415

## N#CC/C=C(\OC(F)(F)F)C1CC1, C8H8F3NO

21
N#CC/C=C(\OC(F)(F)F)C1CC1
O -0.563 -0.195 1.541
H -2.062 -1.704 0.447
F -1.537 1.691 0.869
C -2.169 -2.151 -1.593
C 0.206 -0.336 0.375
C -0.173 -1.284 -0.478
H 2.028 0.500 1.160
C -1.421 -2.106 -0.334
H -1.173 -3.132 -0.059
H 0.468 -1.491 -1.321
H 0.407 2.082 -0.931
H 3.191 0.718 -1.010
C -0.992 1.035 1.892
C 2.114 0.681 -1.040
H 1.890 2.657 -0.036
F -0.023 1.803 2.389
C 1.408 0.511 0.274
F -1.910 0.880 2.830
C 1.346 1.829 -0.463
H 1.699 0.196 -1.910
N -2.735 -2.184 -2.600

Frequencies (harmonic, cm-1): 22, 46, 65, 85, 94, 140, 194, 218, 246, 317, 355, 365, 426, 487, 497, 533, 602, 624, 636, 735, 772, 809, 835, 856, 893, 933, 945, 956, 1003, 1062, 1069, 1094, 1132, 1137, 1188, 1202, 1222, 1230, 1239, 1264, 1291, 1308, 1364, 1426, 1475, 1475, 1518, 1751, 2300, 3057, 3128, 3156, 3161, 3172, 3216, 3245, 3257
Zero-point energy: 95.5 kcal/mol
Entropy at 298.15 K (vibrations below 60 cm^-1 counted as 60): 470.3 J/(mol K)
Rotational constants (GHz): 0.980, 0.588, 0.429

## N#CC/C=C(/[SiH3])C1CC1, C7H11NSi

20
N#CC/C=C(/[SiH3])C1CC1
C -0.277 -0.733 -0.186
C 0.446 -1.064 0.895
C 1.738 -0.408 1.312
H 0.677 0.070 -1.975
H -0.970 1.862 -2.390
Si -1.807 -1.720 -0.594
C -0.892 1.485 -1.383
H -3.019 -0.885 -0.485
N 1.418 0.972 3.517
H -1.718 -2.217 -1.982
H -1.909 -2.859 0.339
H 1.135 2.352 -1.088
H -1.818 1.463 -0.827
C 0.097 0.380 -1.113
H 2.499 -1.170 1.489
H 0.252 1.947 0.454
H 2.105 0.259 0.536
C 1.574 0.361 2.548
C 0.360 1.774 -0.607
H 0.109 -1.869 1.539

Frequencies (harmonic, cm-1): 29, 69, 81, 127, 167, 196, 222, 286, 340, 362, 407, 477, 576, 637, 679, 709, 800, 824, 867, 876, 924, 942, 949, 955, 971, 973, 1028, 1061, 1088, 1097, 1130, 1150, 1207, 1226, 1247, 1316, 1346, 1414, 1473, 1473, 1513, 1667, 2247, 2250, 2257, 2295, 3067, 3130, 3139, 3142, 3149, 3154, 3230, 3244
Zero-point energy: 98.9 kcal/mol
Entropy at 298.15 K (vibrations below 60 cm^-1 counted as 60): 425.9 J/(mol K)
Rotational constants (GHz): 1.853, 0.891, 0.682

## N#CC/C=C(/c1ccc(Cl)cc1)C1CC1, C13H12ClN

27
N#CC/C=C(/c1ccc(Cl)cc1)C1CC1
Cl 1.839 -4.650 -2.334
H 0.649 -0.304 3.259
H -0.541 3.649 -1.028
C 1.639 -1.326 -0.140
H -1.780 1.113 1.953
H -0.522 -1.040 2.073
C 0.355 0.874 1.395
C -0.974 2.881 -0.386
H 2.218 -0.861 0.646
C -0.023 -0.151 2.428
C 0.150 -2.552 -2.140
C -2.433 3.015 -0.448
C -0.263 -1.340 -1.603
C 2.068 -2.534 -0.673
C 0.060 0.606 -0.047
H -0.654 3.080 0.634
H -0.618 1.873 3.135
H 1.272 1.417 1.587
H -1.188 -0.899 -1.947
H -0.699 1.288 -1.881
C 1.319 -3.138 -1.673
H 2.972 -3.007 -0.318
H -0.433 -3.046 -2.903
C 0.479 -0.701 -0.605
C -0.777 1.143 2.355
C -0.531 1.516 -0.836
N -3.585 3.097 -0.501

Frequencies (harmonic, cm-1): 18, 48, 53, 62, 76, 140, 172, 190, 264, 279, 302, 328, 350, 358, 416, 428, 496, 506, 556, 617, 639, 677, 730, 750, 801, 828, 838, 841, 875, 882, 931, 942, 966, 976, 984, 998, 1034, 1064, 1090, 1096, 1122, 1125, 1133, 1138, 1200, 1207, 1224, 1236, 1292, 1299, 1321, 1328, 1349, 1413, 1438, 1473, 1474, 1515, 1531, 1611, 1643, 1692, 2295, 3063, 3129, 3139, 3142, 3149, 3173, 3190, 3192, 3212, 3214, 3229, 3243
Zero-point energy: 134.0 kcal/mol
Entropy at 298.15 K (vibrations below 60 cm^-1 counted as 60): 503.1 J/(mol K)
Rotational constants (GHz): 1.138, 0.242, 0.213

## N#CC/C=C(\c1ccc(N)cc1)C1CC1, C13H14N2

29
N#CC/C=C(\c1ccc(N)cc1)C1CC1
C -0.431 -2.536 2.486
N 2.519 1.855 -3.411
H -2.407 -0.957 1.639
N -3.568 2.204 2.454
C 0.422 0.873 -2.691
H 3.292 1.261 -0.943
H 3.279 2.414 -3.060
H -0.002 1.061 -3.669
C 1.735 1.262 -2.422
H -1.343 -0.081 -1.957
C -0.334 0.232 -1.720
H -0.331 -3.607 2.574
H 1.949 0.115 0.762
H 1.772 -2.206 2.614
H -1.862 1.528 -0.103
C -0.616 -0.746 0.575
H -3.369 0.635 -0.247
C -3.121 1.629 1.556
H 0.528 -2.583 0.509
H 1.998 2.344 -4.119
H 0.751 -0.731 2.956
H -1.302 -2.123 2.969
C 1.511 0.328 -0.203
C 0.054 -1.911 1.213
C 0.821 -1.708 2.502
C -1.854 -0.364 0.922
C 0.187 -0.044 -0.454
C -2.551 0.878 0.434
C 2.271 0.977 -1.164

Frequencies (harmonic, cm-1): 28, 56, 60, 70, 90, 138, 175, 213, 236, 287, 309, 317, 358, 364, 390, 418, 467, 491, 542, 576, 617, 632, 672, 705, 747, 793, 820, 832, 833, 849, 856, 881, 932, 944, 950, 962, 978, 1028, 1037, 1052, 1082, 1091, 1097, 1137, 1145, 1152, 1198, 1206, 1217, 1234, 1266, 1308, 1312, 1326, 1354, 1376, 1427, 1462, 1471, 1472, 1515, 1558, 1623, 1656, 1674, 1700, 2295, 3046, 3111, 3142, 3155, 3159, 3170, 3174, 3181, 3187, 3199, 3233, 3248, 3569, 3672
Zero-point energy: 150.5 kcal/mol
Entropy at 298.15 K (vibrations below 60 cm^-1 counted as 60): 501.9 J/(mol K)
Rotational constants (GHz): 0.777, 0.385, 0.289